Computed conformers (gas phase, atoms numbered as in the SMILES, hydrogens last, ±0.4 kJ/mol):

O=C(O)c1ccc2cccc(Cl)c2c1:

conformer: shape | energy above the lowest (kJ/mol)
1: O1-C2-O3-H15 0°; O1-C2-C4-C5 -1° | 0.00
2: O1-C2-O3-H15 0°; O1-C2-C4-C5 -179° | 1.73
3: O1-C2-O3-H15 -173°; O1-C2-C4-C5 21° | 23.92
4: O1-C2-O3-H15 173°; O1-C2-C4-C5 158° | 28.36

O=C(O)c1ccc2cccc([N+](=O)[O-])c2c1:

1: O1-C2-O3-H17 0°; O1-C2-C4-C5 0°; C10-C11-N12-O13 143° | 0.00
2: O1-C2-O3-H17 0°; O1-C2-C4-C5 -180°; C10-C11-N12-O13 -142° | 2.68
3: O1-C2-O3-H17 173°; O1-C2-C4-C5 -20°; C10-C11-N12-O13 -146° | 22.54
4: O1-C2-O3-H17 175°; O1-C2-C4-C5 -16°; C10-C11-N12-O13 148° | 23.77
5: O1-C2-O3-H17 172°; O1-C2-C4-C5 153°; C10-C11-N12-O13 -36° | 30.56

O=C(O)c1cccc2ccc([N+](=O)[O-])cc12:

1: O1-C2-O3-H17 0°; O1-C2-C4-C5 -180°; C10-C11-N12-O13 0° | 0.00
2: O1-C2-O3-H17 0°; O1-C2-C4-C5 0°; C10-C11-N12-O13 -180° | 4.77
3: O1-C2-O3-H17 172°; O1-C2-C4-C5 138°; C10-C11-N12-O13 176° | 23.29